Calculated positions (Å), a relaxed molecule. Atoms in the order of the SMILES, hydrogens last

atom x y z
F1 4.002 -0.633 -1.217
C2 2.773 -0.282 -1.594
F3 2.880 0.425 -2.724
F4 2.101 -1.399 -1.889
C5 2.084 0.492 -0.545
C6 2.104 1.014 0.637
C7 0.829 1.212 -0.153
C8 -0.412 0.455 0.199
C9 -0.990 0.590 1.460
C10 -2.152 -0.097 1.793
C11 -2.739 -0.925 0.847
Cl12 -4.187 -1.786 1.248
C13 -2.184 -1.077 -0.416
C14 -1.022 -0.384 -0.732
H15 2.619 1.200 1.559
H16 0.655 2.192 -0.589
H17 -0.527 1.236 2.193
H18 -2.598 0.004 2.771
H19 -2.655 -1.731 -1.136
H20 -0.581 -0.505 -1.713

Bonds of each atom but hydrogen, with their lengths:
F1: C2 1.333
C2: F1 1.333, F3 1.337, F4 1.337, C5 1.475
F3: C2 1.337
F4: C2 1.337
C5: C2 1.475, C6 1.292, C7 1.499
C6: C5 1.292, C7 1.513, H15 1.072
C7: C5 1.499, C6 1.513, C8 1.496, H16 1.087
C8: C7 1.496, C9 1.394, C14 1.394
C9: C8 1.394, C10 1.390, H17 1.081
C10: C9 1.390, C11 1.387, H18 1.080
C11: C10 1.387, Cl12 1.732, C13 1.388
Cl12: C11 1.732
C13: C11 1.388, C14 1.389, H19 1.081
C14: C8 1.394, C13 1.389, H20 1.082

Double bond: C5=C6
Aromatic bonds: C8:C9, C8:C14, C9:C10, C10:C11, C11:C13, C13:C14

SMILES: FC(F)(F)C1=C[C@@H]1c1ccc(Cl)cc1